## Bonds broken and formed, calculated (isolated molecules, 298.15 K, bond dissociation enthalpies in kcal/mol, from a machine-learned potential, ±0.4 kcal/mol)

CC(Br)CBr + hydrogen chloride (Cl) → CC(Cl)(Br)CBr + hydrogen ([H][H]); broken C-H in CC(Br)CBr 94.9, Cl-H in hydrogen chloride (Cl) 103.0; formed C-Cl in CC(Cl)(Br)CBr 75.7, H-H in hydrogen ([H][H]) 104.1; ΔH 197.9 - 179.8 = 18.1 kcal/mol